Proton affinities, computed (gas phase, 298.15 K, ±1.9 kJ/mol)

C=CC(Br)OC=N

ion formed: atom | proton affinity (kJ/mol)
C=CC(Br)OC=[NH2+]: N | 902.1
C=CC(Br)[OH+]C=N: O | 734.1

C=CC(C#N)OC=N

C=CC(C#N)OC=[NH2+]: N | 885.8
C=CC(C#N)[OH+]C=N: O | 713.0

C=CC(C)OC=N

C=CC(C)OC=[NH2+]: N | 937.7
C=CC(C)[OH+]C=N: O | 779.0

C=CC(C=C)OC=N

C=CC(C=C)OC=[NH2+]: N | 934.5
C=CC(C=C)[OH+]C=N: O | 787.3

C=CC(CC)OC=N

C=CC(CC)OC=[NH2+]: N | 941.0
C=CC(CC)[OH+]C=N: O | 786.4

C=CC(CCl)OC=N

C=CC(CCl)OC=[NH2+]: N | 929.8
C=CC(CCl)[OH+]C=N: O | 775.0

C=CC(CO)OC=N

C=CC(CO)OC=[NH2+]: N | 944.1
C=CC(CO)[OH+]C=N: O | 797.1

C=CC(N)OC=N

C=CC([NH3+])OC=N: N | 917.1